**Computed reaction enthalpies from bond strengths (isolated molecules, 298.15 K, bond dissociation enthalpies in kcal/mol, machine-learned potential, ±0.6 kcal/mol)**

O=Cc1ccc(-c2ccc(F)cc2)o1 + chloromethane, CCl → Cc1ccc(C=O)o1 + Fc1ccc(Cl)cc1; broken C-C in O=Cc1ccc(-c2ccc(F)cc2)o1 128.5, C-Cl in chloromethane, CCl 83.6; formed C-C in Cc1ccc(C=O)o1 113.5, C-Cl in Fc1ccc(Cl)cc1 97.0; ΔH 212.1 - 210.5 = 1.6 kcal/mol

CC(CCC#N)C(F)(F)F + methane, C → CCCC#N + CCC(F)(F)F; broken C-C in CC(CCC#N)C(F)(F)F 90.6, C-H in methane, C 104.7; formed C-C in CCCC#N 91.3, C-H in CCC(F)(F)F 101.8; ΔH 195.3 - 193.1 = 2.2 kcal/mol